Computed positions (Å), molecules relaxed and distorted. Atoms in the order of the SMILES, hydrogens last

# COC[C@H]1CC[C@@H](N(C)C)CC1

Relaxed:
{"atoms": ["C", "O", "C", "C", "C", "C", "C", "N", "C", "C", "C", "C", "H", "H", "H", "H", "H", "H", "H", "H", "H", "H", "H", "H", "H", "H", "H", "H", "H", "H", "H", "H", "H"],
 "positions": [[-1.05, 1.453, -4.295], [-0.863, 1.685, -2.921], [0.153, 0.863, -2.39], [0.25, 1.078, -0.896], [-1.041, 0.668, -0.19], [-0.912, 0.802, 1.323], [0.247, -0.039, 1.863], [0.038, -1.47, 1.615], [1.143, -2.265, 2.123], [-1.199, -1.942, 2.215], [1.526, 0.461, 1.188], [1.447, 0.316, -0.328], [-0.13, 1.64, -4.859], [-1.824, 2.134, -4.64], [-1.368, 0.422, -4.482], [-0.074, -0.193, -2.596], [1.112, 1.096, -2.875], [0.411, 2.149, -0.726], [-1.26, -0.374, -0.443], [-1.867, 1.276, -0.558], [-0.705, 1.844, 1.579], [-1.849, 0.551, 1.816], [0.331, 0.131, 2.952], [0.904, -3.32, 2.011], [1.346, -2.07, 3.188], [2.053, -2.07, 1.56], [-2.062, -1.492, 1.731], [-1.269, -3.021, 2.082], [-1.253, -1.725, 3.294], [2.407, -0.046, 1.579], [1.641, 1.516, 1.447], [1.352, -0.742, -0.584], [2.369, 0.682, -0.786]]}

1390 meV higher:
{"atoms": ["C", "O", "C", "C", "C", "C", "C", "N", "C", "C", "C", "C", "H", "H", "H", "H", "H", "H", "H", "H", "H", "H", "H", "H", "H", "H", "H", "H", "H", "H", "H", "H", "H"],
 "positions": [[-1.027, 1.479, -4.263], [-0.877, 1.641, -2.921], [0.12, 0.853, -2.407], [0.326, 1.059, -0.86], [-1.064, 0.681, -0.129], [-0.972, 0.827, 1.301], [0.224, 0.051, 1.836], [0.006, -1.516, 1.567], [1.135, -2.24, 2.103], [-1.204, -1.912, 2.219], [1.509, 0.449, 1.16], [1.374, 0.312, -0.329], [-0.17, 1.64, -4.832], [-1.816, 2.12, -4.579], [-1.357, 0.42, -4.425], [-0.093, -0.204, -2.597], [1.105, 1.128, -2.888], [0.394, 2.154, -0.707], [-1.263, -0.366, -0.43], [-1.822, 1.25, -0.565], [-0.732, 1.869, 1.615], [-1.883, 0.561, 1.832], [0.333, 0.11, 2.969], [0.855, -3.289, 2.031], [1.394, -2.083, 3.188], [2.055, -2.08, 1.541], [-1.995, -1.474, 1.697], [-1.307, -2.969, 2.107], [-1.28, -1.692, 3.257], [2.436, -0.102, 1.502], [1.674, 1.565, 1.439], [1.35, -0.72, -0.579], [2.294, 0.681, -0.782]]}

# NCc1cccc(/C=C/c2ccccc2)c1

Relaxed:
{"atoms": ["N", "C", "C", "C", "C", "C", "C", "C", "C", "C", "C", "C", "C", "C", "C", "C", "H", "H", "H", "H", "H", "H", "H", "H", "H", "H", "H", "H", "H", "H", "H"],
 "positions": [[1.392, -1.01, -3.891], [2.674, -1.033, -3.192], [2.49, -1.192, -1.703], [3.429, -1.904, -0.955], [3.284, -2.019, 0.421], [2.197, -1.432, 1.058], [1.24, -0.72, 0.328], [0.11, -0.129, 1.045], [-0.895, 0.576, 0.5], [-2.03, 1.161, 1.216], [-2.944, 1.941, 0.499], [-4.043, 2.519, 1.123], [-4.252, 2.325, 2.482], [-3.352, 1.548, 3.209], [-2.256, 0.973, 2.585], [1.406, -0.61, -1.058], [0.941, -1.914, -3.817], [1.532, -0.829, -4.874], [3.353, -1.818, -3.541], [3.168, -0.079, -3.389], [4.269, -2.369, -1.453], [4.012, -2.573, 0.997], [2.083, -1.527, 2.13], [0.117, -0.293, 2.117], [-0.896, 0.749, -0.571], [-2.785, 2.093, -0.561], [-4.735, 3.117, 0.546], [-5.108, 2.768, 2.971], [-3.51, 1.389, 4.267], [-1.577, 0.368, 3.169], [0.684, -0.076, -1.66]]}

2257 meV higher:
{"atoms": ["N", "C", "C", "C", "C", "C", "C", "C", "C", "C", "C", "C", "C", "C", "C", "C", "H", "H", "H", "H", "H", "H", "H", "H", "H", "H", "H", "H", "H", "H", "H"],
 "positions": [[1.36, -1.019, -3.875], [2.674, -1.016, -3.222], [2.449, -1.274, -1.768], [3.407, -1.958, -0.933], [3.29, -2.042, 0.468], [2.175, -1.405, 1.037], [1.229, -0.774, 0.318], [0.068, -0.124, 1.041], [-0.86, 0.511, 0.559], [-2.026, 1.156, 1.204], [-2.911, 1.942, 0.486], [-4.032, 2.589, 1.084], [-4.201, 2.303, 2.505], [-3.398, 1.544, 3.303], [-2.209, 0.997, 2.596], [1.442, -0.619, -1.042], [0.935, -1.984, -3.825], [1.504, -0.864, -4.877], [3.34, -1.841, -3.472], [3.229, 0.011, -3.401], [4.358, -2.395, -1.429], [4.021, -2.635, 1.071], [2.113, -1.546, 2.146], [0.156, -0.316, 2.093], [-0.898, 0.756, -0.656], [-2.802, 2.128, -0.579], [-4.771, 3.075, 0.518], [-5.087, 2.725, 3.006], [-3.569, 1.401, 4.29], [-1.531, 0.443, 3.16], [0.693, -0.021, -1.655]]}